# Calculated conformers (isolated molecules, atoms numbered as in the SMILES, hydrogens last, from a machine-learned potential, ±0.1 kcal/mol)

## CC(=O)Nc1cccc(C(=O)CN(C)C)c1

conformer: shape, ΔE (kcal/mol)
- 1: C1-C2-N4-C5 -178°; C2-N4-C5-C6 1°; C8-C9-C10-O11 179°; C9-C10-C12-N13 65°; C10-C12-N13-C14 66°, 0.00
- 2: C1-C2-N4-C5 -175°; C2-N4-C5-C6 170°; C8-C9-C10-O11 -1°; C9-C10-C12-N13 -66°; C10-C12-N13-C14 166°, 0.08
- 3: C1-C2-N4-C5 177°; C2-N4-C5-C6 6°; C8-C9-C10-O11 2°; C9-C10-C12-N13 -61°; C10-C12-N13-C14 177°, 0.32
- 4: C1-C2-N4-C5 178°; C2-N4-C5-C6 1°; C8-C9-C10-O11 -179°; C9-C10-C12-N13 -179°; C10-C12-N13-C14 -66°, 0.80
- 5: C1-C2-N4-C5 177°; C2-N4-C5-C6 0°; C8-C9-C10-O11 -177°; C9-C10-C12-N13 -180°; C10-C12-N13-C14 168°, 0.98

## CC(=O)Nc1cccc(C(=O)CN)c1

- 1: C1-C2-N4-C5 178°; C2-N4-C5-C6 1°; C8-C9-C10-O11 180°; C9-C10-C12-N13 -180°; C10-C12-N13-H24 57°, 0.00
- 2: C1-C2-N4-C5 177°; C2-N4-C5-C6 -178°; C8-C9-C10-O11 0°; C9-C10-C12-N13 -180°; C10-C12-N13-H24 58°, 0.32
- 3: C1-C2-N4-C5 -177°; C2-N4-C5-C6 -3°; C8-C9-C10-O11 176°; C9-C10-C12-N13 -171°; C10-C12-N13-H24 -22°, 0.74
- 4: C1-C2-N4-C5 -176°; C2-N4-C5-C6 175°; C8-C9-C10-O11 -5°; C9-C10-C12-N13 -170°; C10-C12-N13-H24 -23°, 0.96
- 5: C1-C2-N4-C5 178°; C2-N4-C5-C6 2°; C8-C9-C10-O11 1°; C9-C10-C12-N13 180°; C10-C12-N13-H24 56°, 0.99

## CC(=O)Nc1cccc(C(=O)C[N+](=O)[O-])c1

- 1: C1-C2-N4-C5 178°; C2-N4-C5-C6 -180°; C8-C9-C10-O11 0°; C9-C10-C12-N13 179°; C10-C12-N13-O14 -88°, 0.00
- 2: C1-C2-N4-C5 177°; C2-N4-C5-C6 -1°; C8-C9-C10-O11 -178°; C9-C10-C12-N13 180°; C10-C12-N13-O14 -88°, 0.35
- 3: C1-C2-N4-C5 177°; C2-N4-C5-C6 4°; C8-C9-C10-O11 179°; C9-C10-C12-N13 -179°; C10-C12-N13-O14 -90°, 0.36
- 4: C1-C2-N4-C5 -177°; C2-N4-C5-C6 -6°; C8-C9-C10-O11 167°; C9-C10-C12-N13 -58°; C10-C12-N13-O14 138°, 0.72
- 5: C1-C2-N4-C5 178°; C2-N4-C5-C6 7°; C8-C9-C10-O11 -12°; C9-C10-C12-N13 -55°; C10-C12-N13-O14 -50°, 1.03

## CC(=O)OCC(=O)c1cccc(Br)c1

- 1: C1-C2-O4-C5 174°; C2-O4-C5-C6 -74°; O4-C5-C6-O7 -1°; C5-C6-C8-C9 -177°, 0.00
- 2: C1-C2-O4-C5 172°; C2-O4-C5-C6 -76°; O4-C5-C6-O7 1°; C5-C6-C8-C9 -3°, 0.08
- 3: C1-C2-O4-C5 -179°; C2-O4-C5-C6 60°; O4-C5-C6-O7 -153°; C5-C6-C8-C9 -157°, 0.85
- 4: C1-C2-O4-C5 -179°; C2-O4-C5-C6 61°; O4-C5-C6-O7 -151°; C5-C6-C8-C9 26°, 1.26
- 5: C1-C2-O4-C5 180°; C2-O4-C5-C6 -167°; O4-C5-C6-O7 -128°; C5-C6-C8-C9 -169°, 1.84

## CC(=O)OCC(=O)c1cccc(C(=O)O)c1

- 1: C1-C2-O4-C5 172°; C2-O4-C5-C6 -75°; O4-C5-C6-O7 0°; C5-C6-C8-C9 179°; C11-C12-C13-O14 0°, 0.00
- 2: C1-C2-O4-C5 173°; C2-O4-C5-C6 -75°; O4-C5-C6-O7 0°; C5-C6-C8-C9 2°; C11-C12-C13-O14 1°, 0.46
- 3: C1-C2-O4-C5 -178°; C2-O4-C5-C6 60°; O4-C5-C6-O7 -155°; C5-C6-C8-C9 -159°; C11-C12-C13-O14 177°, 0.90
- 4: C1-C2-O4-C5 -173°; C2-O4-C5-C6 75°; O4-C5-C6-O7 0°; C5-C6-C8-C9 -2°; C11-C12-C13-O14 -179°, 0.93
- 5: C1-C2-O4-C5 -179°; C2-O4-C5-C6 60°; O4-C5-C6-O7 -152°; C5-C6-C8-C9 -157°; C11-C12-C13-O14 0°, 1.11

## CC(=O)OCC(=O)c1cccc(C)c1

- 1: C1-C2-O4-C5 -173°; C2-O4-C5-C6 75°; O4-C5-C6-O7 0°; C5-C6-C8-C9 -3°, 0.00
- 2: C1-C2-O4-C5 171°; C2-O4-C5-C6 -76°; O4-C5-C6-O7 2°; C5-C6-C8-C9 -2°, 0.05
- 3: C1-C2-O4-C5 -173°; C2-O4-C5-C6 75°; O4-C5-C6-O7 -1°; C5-C6-C8-C9 178°, 0.16
- 4: C1-C2-O4-C5 -178°; C2-O4-C5-C6 60°; O4-C5-C6-O7 -152°; C5-C6-C8-C9 25°, 1.35
- 5: C1-C2-O4-C5 -178°; C2-O4-C5-C6 61°; O4-C5-C6-O7 -151°; C5-C6-C8-C9 -157°, 1.55